**Electron affinities of radicals, calculated (isolated molecules, 298.15 K, from a machine-learned potential, ±0.4 kcal/mol)**

radical,anion,electron affinity (kcal/mol)
C=CC(C)CC[O],C=CC(C)CC[O-],45.0